**Enthalpies of isomers (calculated, isolated molecules, 298.15 K)**

C8H14F2N2S (±0.6 kcal/mol)

isomer	relative enthalpy (kcal/mol)
FC(F)[C@]12CCCS[C@H]1CNCN2	1.4
FC(F)N1CCC[C@H]2CNCS[C@@H]21	0.0

C12H14O2 (±0.6 kcal/mol)

isomer	relative enthalpy (kcal/mol)
CC(=O)[C@H]1C[C@H](c2ccccc2)CO1	0.1
CC(=O)[C@H]1CO[C@H](c2ccccc2)C1	0.0

C15H20S (±0.3 kcal/mol)

isomer	relative enthalpy (kcal/mol)
C=C[C@@H](C[C@@H](C=C)SC)c1ccc(C)cc1	0.1
C=C[C@H](C[C@@H](C=C)c1ccc(C)cc1)SC	0.0

C13H18N4O2S2 (±0.3 kcal/mol)

isomer	relative enthalpy (kcal/mol)
O=C(N[C@H]1CCC[C@@H]2CCS[C@H]3O[C@@H]3[C@@H]21)c1n[nH]c(S)n1	17.8
O=C(N[C@H]1CCC[C@@H]2CCS[C@H]3O[C@H]3[C@H]21)c1n[nH]c(S)n1	3.0
O=C(N[C@H]1CCC[C@H]2CCS[C@@H]3O[C@@H]3[C@@H]21)c1n[nH]c(S)n1	2.3
O=C(N[C@H]1CCC[C@H]2CCS[C@H]3O[C@H]3[C@@H]21)c1n[nH]c(S)n1	0.0